# Geometry, calculated (isolated molecules, Å, at the energy minimum)

## CO/C=C\c1cccc([S@@](C)=O)c1, C10H12O2S

Rotational constants (GHz): 1.027, 0.440, 0.323

25
C10H12O2S
C 3.17 -1.41 -1.88
O 1.98 -1.17 -1.15
C 1.13 -2.23 -1.13
C -0.06 -2.22 -0.52
C -0.70 -1.14 0.24
C -1.98 -1.37 0.76
C -2.65 -0.39 1.49
C -2.05 0.84 1.72
C -0.79 1.07 1.20
S -0.00 2.64 1.54
C -0.13 3.28 -0.14
O -0.94 3.44 2.36
C -0.10 0.10 0.48
H 3.78 -0.51 -1.80
H 3.72 -2.26 -1.46
H 2.95 -1.60 -2.93
H 1.47 -3.11 -1.66
H -0.62 -3.14 -0.60
H -2.46 -2.33 0.59
H -3.64 -0.60 1.88
H -2.53 1.62 2.29
H 0.42 2.62 -0.82
H -1.18 3.32 -0.41
H 0.31 4.27 -0.14
H 0.90 0.29 0.12

## COC/C=C\CC1CC1, C8H14O

Rotational constants (GHz): 3.222, 0.735, 0.667

23
C8H14O
C -1.21 0.02 2.66
O -0.81 1.36 2.84
C 0.12 1.77 1.85
C -0.51 1.90 0.50
C -0.18 1.23 -0.61
C 0.89 0.20 -0.77
C 0.32 -1.16 -1.11
C -0.10 -1.44 -2.52
C 1.12 -2.11 -1.94
H -1.74 -0.12 1.72
H -1.88 -0.22 3.49
H -0.35 -0.65 2.69
H 0.97 1.08 1.84
H 0.48 2.74 2.18
H -1.34 2.59 0.46
H -0.77 1.42 -1.51
H 1.52 0.13 0.12
H 1.55 0.50 -1.59
H -0.30 -1.59 -0.33
H 0.06 -0.67 -3.25
H -0.98 -2.05 -2.68
H 2.08 -1.78 -2.29
H 1.06 -3.17 -1.71

## C[S@@](=O)NC(=S)NBr, C2H5BrN2OS2

Rotational constants (GHz): 1.474, 0.539, 0.424

13
C2H5BrN2OS2
C 1.37 -1.56 0.50
S 1.60 0.01 -0.33
O 2.02 -0.32 -1.70
N -0.08 0.38 -0.53
C -0.79 1.04 0.40
S -0.31 1.24 1.97
N -1.97 1.62 -0.02
Br -2.88 0.99 -1.52
H 0.82 -1.38 1.43
H 0.83 -2.22 -0.17
H 2.36 -1.94 0.72
H -0.37 0.34 -1.50
H -2.60 1.80 0.75

## CSc1cccc2c(/C=C/c3cnsn3)ccnc12, C14H11N3S2

Rotational constants (GHz): 0.997, 0.117, 0.107

30
C14H11N3S2
C -2.01 0.95 -4.47
S -0.26 1.37 -4.53
C 0.17 1.44 -2.82
C 0.75 2.60 -2.35
C 1.18 2.71 -1.01
C 1.02 1.66 -0.14
C 0.44 0.44 -0.59
C 0.27 -0.68 0.27
C 0.71 -0.64 1.67
C 0.07 -1.26 2.67
C 0.54 -1.23 4.06
C -0.13 -1.84 5.15
N 0.47 -1.68 6.32
S 1.82 -0.82 6.02
N 1.66 -0.62 4.42
C -0.30 -1.82 -0.26
C -0.69 -1.83 -1.61
N -0.54 -0.81 -2.43
C 0.01 0.32 -1.94
H -2.37 1.04 -5.49
H -2.15 -0.07 -4.11
H -2.55 1.65 -3.84
H 0.86 3.43 -3.02
H 1.62 3.63 -0.67
H 1.32 1.77 0.89
H 1.60 -0.07 1.91
H -0.85 -1.81 2.49
H -1.06 -2.39 5.10
H -0.42 -2.71 0.34
H -1.12 -2.73 -2.03